## Calculated conformers (gas phase, atoms numbered as in the SMILES, hydrogens last, from a machine-learned potential, ±0.1 kcal/mol)

### C[C@H]1CCC[C@](N)(C(=O)O)C1

conformer: shape | relative energy (kcal/mol)
- 1: C5-C6-N7-H22 -59°; C5-C6-C8-O9 18°; C6-C8-O10-H24 -175°; C1 on C2 equatorial; N7 on C6 equatorial; C8 on C6 axial | 0.00
- 2: C5-C6-N7-H22 82°; C5-C6-C8-O9 -37°; C6-C8-O10-H24 -7°; C1 on C2 equatorial; N7 on C6 equatorial; C8 on C6 axial; hydrogen bond O10-H···N7 1.88 Å | 0.05
- 3: C5-C6-N7-H22 175°; C5-C6-C8-O9 0°; C6-C8-O10-H24 -177°; C1 on C2 equatorial; N7 on C6 equatorial; C8 on C6 axial | 1.28
- 4: C5-C6-N7-H22 -53°; C5-C6-C8-O9 -121°; C6-C8-O10-H24 177°; C1 on C2 equatorial; N7 on C6 equatorial; C8 on C6 axial | 1.28
- 5: C5-C6-N7-H22 37°; C5-C6-C8-O9 101°; C6-C8-O10-H24 176°; C1 on C2 axial; N7 on C6 axial; C8 on C6 equatorial | 4.66

### C[C@H]1CCC[C@H](/N=C/[C@H]2CCCCc3c[nH]nc32)C1

- 1: C5-C6-N7-C8 114°; N7-C8-C9-C10 -3°; C1 on C2 axial; N7 on C6 equatorial | 0.00
- 2: C5-C6-N7-C8 -5°; N7-C8-C9-C10 3°; C1 on C2 axial; N7 on C6 equatorial | 2.00
- 3: C5-C6-N7-C8 126°; N7-C8-C9-C10 110° | 2.26
- 4: C5-C6-N7-C8 122°; N7-C8-C9-C10 2° | 2.71
- 5: C5-C6-N7-C8 127°; N7-C8-C9-C10 111° | 2.73